## Computed bonds broken and formed (isolated molecules, 298.15 K, bond dissociation enthalpies in kJ/mol, machine-learned potential, ±1.9 kJ/mol)

NCc1cocc1F + CCl → Cc1cocc1F + NCCl: ΔH -27 kJ/mol
  broken: C-C in NCc1cocc1F 436, C-Cl in CCl 350
  formed: C-C in Cc1cocc1F 470, C-Cl in NCCl 343

ClCc1ccno1 + C → CCl + Cc1ccno1: ΔH -1 kJ/mol
  broken: Cl-C in ClCc1ccno1 288, C-H in C 438
  formed: Cl-C in CCl 350, C-H in Cc1ccno1 377

C=CCC(N)C[SiH3] + Cl → C=CC(Cl)C(N)C[SiH3] + [H][H]: ΔH 54 kJ/mol
  broken: C-H in C=CCC(N)C[SiH3] 363, Cl-H in Cl 431
  formed: C-Cl in C=CC(Cl)C(N)C[SiH3] 305, H-H in [H][H] 435